Effects of one substituent, calculated (gas phase, 298.15 K, ±0.6 kcal/mol)

Hydrogenation of the C=C bond with [H][H]:

substituent: molecule; product; reaction enthalpy (kcal/mol)
dihydroxyboryl: CP(C)C1=CC(B(O)O)C1; CP(C)C1CC(B(O)O)C1; -31.3
methylsulfonyl: CP(C)C1=CC(S(C)(=O)=O)C1; CP(C)C1CC(S(C)(=O)=O)C1; -31.1
dimethylphosphino: CP(C)C1=CC(P(C)C)C1; CP(C)C1CC(P(C)C)C1; -29.3
4-chlorophenyl: CP(C)C1=CC(c2ccc(Cl)cc2)C1; CP(C)C1CC(c2ccc(Cl)cc2)C1; -30.1
H: CP(C)C1=CCC1; CP(C)C1CCC1; -30.0
formyl: CP(C)C1=CC(C=O)C1; CP(C)C1CC(C=O)C1; -30.5
silyl: CP(C)C1=CC([SiH3])C1; CP(C)C1CC([SiH3])C1; -29.1

Proton affinity:

substituent: molecule; product; proton affinity (kcal/mol)
methoxymethyl: COCC(N)CC1CC1; COCC([NH3+])CC1CC1; 229.6
2-hydroxyethyl: NC(CCO)CC1CC1; [NH3+]C(CCO)CC1CC1; 231.7
4-aminophenyl: Nc1ccc(C(N)CC2CC2)cc1; Nc1ccc(C([NH3+])CC2CC2)cc1; 230.9
H: NCCC1CC1; [NH3+]CCC1CC1; 223.0
cyanomethyl: N#CCC(N)CC1CC1; N#CCC([NH3+])CC1CC1; 217.1
allyl: C=CCC(N)CC1CC1; C=CCC([NH3+])CC1CC1; 228.2
2-furyl: NC(CC1CC1)c1ccco1; [NH3+]C(CC1CC1)c1ccco1; 225.6
2-oxopropyl: CC(=O)CC(N)CC1CC1; CC(=O)CC([NH3+])CC1CC1; 231.2
fluoromethyl: NC(CF)CC1CC1; [NH3+]C(CF)CC1CC1; 221.6
propargyl: C#CCC(N)CC1CC1; C#CCC([NH3+])CC1CC1; 225.5
cyano: N#CC(N)CC1CC1; N#CC([NH3+])CC1CC1; 207.0
hydroxymethyl: NC(CO)CC1CC1; [NH3+]C(CO)CC1CC1; 227.3

tert-butyl: CC(C)(C)c1cccc(NCS)c1; CC(C)(C)c1cccc([NH2+]CS)c1; 217.8
methyl: Cc1cccc(NCS)c1; Cc1cccc([NH2+]CS)c1; 216.4
carboxy: O=C(O)c1cccc(NCS)c1; O=C(O)c1cccc([NH2+]CS)c1; 211.7
aminomethyl: NCc1cccc(NCS)c1; NCc1cccc([NH2+]CS)c1; 218.6
methylsulfonyl: CS(=O)(=O)c1cccc(NCS)c1; CS(=O)(=O)c1cccc([NH2+]CS)c1; 208.3
methoxycarbonyl: COC(=O)c1cccc(NCS)c1; COC(=O)c1cccc([NH2+]CS)c1; 213.3
mercapto: SCNc1cccc(S)c1; SC[NH2+]c1cccc(S)c1; 213.7
dimethylamino: CN(C)c1cccc(NCS)c1; CN(C)c1cccc([NH2+]CS)c1; 221.1
hydroxymethyl: OCc1cccc(NCS)c1; OCc1cccc([NH2+]CS)c1; 217.6
methylthio: CSc1cccc(NCS)c1; CSc1cccc([NH2+]CS)c1; 216.0
acetoxy: CC(=O)Oc1cccc(NCS)c1; CC(=O)Oc1cccc([NH2+]CS)c1; 215.0
ethyl: CCc1cccc(NCS)c1; CCc1cccc([NH2+]CS)c1; 216.7
bromo: SCNc1cccc(Br)c1; SC[NH2+]c1cccc(Br)c1; 210.8
amino: Nc1cccc(NCS)c1; Nc1cccc([NH2+]CS)c1; 218.3
chloro: SCNc1cccc(Cl)c1; SC[NH2+]c1cccc(Cl)c1; 210.7
fluoro: Fc1cccc(NCS)c1; Fc1cccc([NH2+]CS)c1; 210.4
phenyl: SCNc1cccc(-c2ccccc2)c1; SC[NH2+]c1cccc(-c2ccccc2)c1; 216.4
acetyl: CC(=O)c1cccc(NCS)c1; CC(=O)c1cccc([NH2+]CS)c1; 213.1
ethynyl: C#Cc1cccc(NCS)c1; C#Cc1cccc([NH2+]CS)c1; 213.1
trifluoromethyl: FC(F)(F)c1cccc(NCS)c1; FC(F)(F)c1cccc([NH2+]CS)c1; 208.1